## Calculated vibrations of Cc1ncnnc1S(C)(=O)=O, C5H7N3O2S (isolated molecules, harmonic)

Harmonic vibrations (cm^-1): 40, 97, 113, 173, 183, 214, 265, 305, 308, 347, 392, 437, 512, 542, 570, 582, 705, 779, 787, 893, 974, 975, 980, 997, 1044, 1068, 1144, 1184, 1201, 1290, 1334, 1357, 1372, 1414, 1440, 1450, 1456, 1478, 1485, 1574, 1577, 3055, 3070, 3127, 3169, 3176, 3199, 3212
Zero-point energy: 81.6 kcal/mol
Entropy at 298.15 K (vibrations below 60 cm^-1 counted as 60): 421.6 J/(mol K)
Rotational constants (GHz): 1.771, 0.864, 0.660